Calculated positions (Å), a molecule relaxed and distorted. Atoms in the order of the SMILES, hydrogens last

# C=C[C@H]1C(=O)OC[C@@H]1[S@](C)=O

117.6 kJ/mol higher:
C1: at (-0.791, 1.425, -2.270)
C2: at (-1.110, 1.774, -0.999)
C3: at (-0.698, 0.998, 0.207)
C4: at (-1.843, 0.703, 1.183)
O5: at (-2.885, 1.442, 1.425)
O6: at (-1.610, -0.446, 1.840)
C7: at (-0.387, -0.972, 1.400)
C8: at (-0.059, -0.287, 0.060)
S9: at (1.711, -0.125, -0.239)
C10: at (2.142, -1.885, -0.098)
O11: at (2.263, 0.488, 1.043)
H12: at (-0.065, 0.697, -2.525)
H13: at (-1.121, 2.113, -3.148)
H14: at (-1.839, 2.560, -0.758)
H15: at (0.038, 1.769, 0.784)
H16: at (-0.525, -2.073, 1.261)
H17: at (0.444, -0.853, 2.106)
H18: at (-0.529, -0.848, -0.833)
H19: at (1.650, -2.416, -0.911)
H20: at (3.191, -1.907, -0.272)
H21: at (2.016, -2.263, 0.829)

Relaxed:
C1: at (-0.787, 1.495, -2.251)
C2: at (-1.175, 1.763, -1.007)
C3: at (-0.705, 1.043, 0.217)
C4: at (-1.849, 0.736, 1.175)
O5: at (-2.815, 1.403, 1.391)
O6: at (-1.619, -0.445, 1.794)
C7: at (-0.376, -1.014, 1.359)
C8: at (-0.033, -0.311, 0.047)
S9: at (1.756, -0.103, -0.197)
C10: at (2.188, -1.846, -0.138)
O11: at (2.267, 0.511, 1.052)
H12: at (-0.072, 0.717, -2.482)
H13: at (-1.171, 2.068, -3.082)
H14: at (-1.882, 2.560, -0.815)
H15: at (-0.029, 1.692, 0.790)
H16: at (-0.528, -2.083, 1.249)
H17: at (0.387, -0.813, 2.112)
H18: at (-0.429, -0.843, -0.822)
H19: at (1.675, -2.375, -0.941)
H20: at (3.264, -1.903, -0.283)
H21: at (1.927, -2.253, 0.836)